## Proton affinities, calculated (gas phase, 298.15 K, machine-learned potential, ±0.5 kcal/mol)

### CC#CCBCC#N

ion formed: atom; proton affinity (kcal/mol)
- CC#CCBCC#[NH+]: N; 193.9

### CC(=O)BCF

- CC(=[OH+])BCF: O; 188.7

### CC(=O)CBC(F)F

- CC(=[OH+])CBC(F)F: O; 199.2

### CC(=O)CBCCl

- CC(=[OH+])CBCCl: O; 199.0

### CC(=O)NBCCF

- CC(=[OH+])NBCCF: O; 205.3

### CC(=O)OCBN(C)C

- CC(=[OH+])OCBN(C)C: O; 205.8
- CC(=O)[OH+]CBN(C)C: O; 189.1

### CC(C)(C)BCC(=O)O

- CC(C)(C)BCC(O)=[OH+]: O; 197.0